Calculated conformers (isolated molecules, atoms numbered as in the SMILES, hydrogens last, ±0.1 kcal/mol):

C=CC[C@@H]1C[C@@H]1CN:

conformer  shape                                                                     energy above the lowest (kcal/mol)
1          C1-C2-C3-C4 -1°; C2-C3-C4-C5 161°; C5-C6-C7-N8 -155°; C6-C7-N8-H20 -62°   0.00
2          C1-C2-C3-C4 -125°; C2-C3-C4-C5 156°; C5-C6-C7-N8 -161°; C6-C7-N8-H20 67°  0.06
3          C1-C2-C3-C4 3°; C2-C3-C4-C5 -82°; C5-C6-C7-N8 -154°; C6-C7-N8-H20 -178°   0.83
4          C1-C2-C3-C4 117°; C2-C3-C4-C5 152°; C5-C6-C7-N8 80°; C6-C7-N8-H20 61°     0.90
5          C1-C2-C3-C4 121°; C2-C3-C4-C5 167°; C5-C6-C7-N8 -159°; C6-C7-N8-H20 65°   1.17

c1ccc(NCN2CCSC2)cc1:

conformer  shape                                                 energy above the lowest (kcal/mol)
1          C3-C4-N5-C6 24°; C4-N5-C6-N7 -84°; N5-C6-N7-C8 178°   0.00
2          C3-C4-N5-C6 -24°; C4-N5-C6-N7 84°; N5-C6-N7-C8 60°    0.36
3          C3-C4-N5-C6 -155°; C4-N5-C6-N7 86°; N5-C6-N7-C8 -57°  0.54
4          C3-C4-N5-C6 9°; C4-N5-C6-N7 62°; N5-C6-N7-C8 -178°    0.71
5          C3-C4-N5-C6 38°; C4-N5-C6-N7 91°; N5-C6-N7-C8 -69°    0.72

C=C[C@@H](S/C=C/[N+](=O)[O-])[C@H]1CO1:

conformer  shape                                                                                          energy above the lowest (kcal/mol)
1          C1-C2-C3-S4 115°; C2-C3-S4-C5 -175°; C3-S4-C5-C6 -174°; C5-C6-N7-O8 2°; C2-C3-C10-C11 93°      0.00
2          C1-C2-C3-S4 -121°; C2-C3-S4-C5 -165°; C3-S4-C5-C6 -173°; C5-C6-N7-O8 -178°; C2-C3-C10-C11 92°  0.07
3          C1-C2-C3-S4 114°; C2-C3-S4-C5 -69°; C3-S4-C5-C6 -169°; C5-C6-N7-O8 -1°; C2-C3-C10-C11 -157°    0.54
4          C1-C2-C3-S4 116°; C2-C3-S4-C5 -64°; C3-S4-C5-C6 -173°; C5-C6-N7-O8 -1°; C2-C3-C10-C11 -32°     0.80
5          C1-C2-C3-S4 112°; C2-C3-S4-C5 56°; C3-S4-C5-C6 -172°; C5-C6-N7-O8 -2°; C2-C3-C10-C11 -149°     0.92

C=C[C@@H](S/C=C\[N+](=O)[O-])[C@@H]1CO1:

conformer  shape                                                                                         energy above the lowest (kcal/mol)
1          C1-C2-C3-S4 114°; C2-C3-S4-C5 70°; C3-S4-C5-C6 -179°; C5-C6-N7-O8 -1°; C2-C3-C10-C11 30°      0.00
2          C1-C2-C3-S4 120°; C2-C3-S4-C5 -57°; C3-S4-C5-C6 -177°; C5-C6-N7-O8 179°; C2-C3-C10-C11 153°   0.33
3          C1-C2-C3-S4 115°; C2-C3-S4-C5 -64°; C3-S4-C5-C6 -176°; C5-C6-N7-O8 -2°; C2-C3-C10-C11 28°     0.54
4          C1-C2-C3-S4 121°; C2-C3-S4-C5 -167°; C3-S4-C5-C6 -179°; C5-C6-N7-O8 -1°; C2-C3-C10-C11 -93°   0.56
5          C1-C2-C3-S4 121°; C2-C3-S4-C5 -55°; C3-S4-C5-C6 -180°; C5-C6-N7-O8 -180°; C2-C3-C10-C11 -83°  1.57